Computed positions (Å) and forces (eV/Å, ±0.009), one bond to hydrogen stretched or pressed. Atoms in the order of the SMILES, hydrogens last

molecule                         bond     relaxed length (Å)  length (Å)  force on H, away from its neighbour (eV/Å)  energy above the relaxed shape (eV)
O=P(O)(O)O[C@@H]1CCC[C@@H](F)C1  C12–H23  1.08                1.20        -2.64                                       0.16
S[C@@H]1CC[C@H]1Oc1ccccc1        C2–H14   1.09                1.30        -3.89                                       0.52
CCC/N=C(\C[N+](=O)[O-])OC        C11–H23  1.08                0.99        3.72                                        0.15
C=CCC[C@@H](N)[S@](C)=O          C5–H17   1.10                1.41        -4.26                                       0.95
C=CC[C@@H](/C=C/OC(C)=O)OC=C     C9–H23   1.09                0.95        6.51                                        0.38
OB(O)CBC(F)F                     O3–H10   0.96                0.85        9.14                                        0.46

O=P(O)(O)O[C@@H]1CCC[C@@H](F)C1

24
positions, forces
O 3.00 -1.31 0.17 0.00 0.00 0.00
P 2.17 -0.83 1.26 0.01 -0.03 0.02
O 1.71 -1.97 2.26 0.01 0.02 -0.02
O 2.88 0.27 2.14 0.00 -0.01 -0.02
O 0.80 -0.13 0.92 0.01 0.01 -0.01
C -0.13 -0.82 0.02 -0.01 -0.04 0.13
C 0.19 -0.44 -1.41 -0.03 0.04 -0.03
C -0.06 1.04 -1.67 0.00 -0.04 -0.05
C -1.49 1.43 -1.29 -0.02 0.01 -0.02
C -1.74 1.09 0.16 -0.04 -0.02 0.14
F -3.07 1.40 0.48 0.01 0.01 -0.02
C -1.52 -0.38 0.44 -0.33 -0.47 2.27
H 2.30 -2.73 2.20 0.00 0.01 0.00
H 2.33 0.60 2.85 -0.01 0.01 0.02
H -0.01 -1.89 0.18 0.00 0.02 0.00
H -0.46 -1.04 -2.06 0.00 0.00 0.00
H 1.22 -0.71 -1.63 0.01 -0.01 0.01
H 0.65 1.63 -1.09 0.02 0.02 0.01
H 0.13 1.27 -2.72 -0.01 -0.01 0.03
H -1.66 2.49 -1.45 0.00 -0.03 0.01
H -2.20 0.88 -1.91 0.00 0.01 0.00
H -1.12 1.70 0.81 0.00 0.00 -0.01
H -1.70 -0.62 1.60 0.37 0.51 -2.56
H -2.25 -0.96 -0.14 -0.01 -0.01 0.09

S[C@@H]1CC[C@H]1Oc1ccccc1

24
positions, forces
S 1.29 2.54 -2.84 -0.13 -0.02 0.04
C 0.09 2.23 -1.54 -3.11 -0.20 -1.42
C 0.08 3.22 -0.36 -0.13 -0.04 -0.05
C -0.27 2.02 0.56 -0.02 0.00 -0.02
C 0.31 1.10 -0.53 -0.29 -0.04 -0.11
O -0.36 -0.08 -0.87 0.02 -0.01 0.04
C -0.24 -1.15 -0.02 0.00 -0.02 -0.01
C 0.48 -1.12 1.17 -0.01 0.00 -0.01
C 0.54 -2.26 1.96 0.01 -0.04 0.03
C -0.12 -3.43 1.58 0.01 0.00 0.02
C -0.84 -3.44 0.38 0.01 -0.02 0.03
C -0.90 -2.31 -0.41 0.00 0.03 -0.02
H 0.93 1.53 -3.64 0.02 0.00 0.00
H -1.11 2.12 -2.04 3.55 0.28 1.57
H -0.61 4.05 -0.41 0.00 0.02 0.01
H 1.09 3.59 -0.16 0.01 -0.01 -0.03
H 0.18 1.99 1.55 0.02 0.00 0.01
H -1.34 1.88 0.64 0.01 0.00 0.00
H 1.38 0.92 -0.39 0.02 0.02 -0.03
H 1.00 -0.22 1.48 0.01 0.01 0.01
H 1.10 -2.24 2.88 -0.01 0.00 -0.02
H -0.07 -4.31 2.20 0.00 0.02 -0.02
H -1.35 -4.34 0.07 0.00 0.01 0.00
H -1.46 -2.31 -1.34 0.01 0.00 0.01

CCC/N=C(\C[N+](=O)[O-])OC

23
positions, forces
C -2.47 -0.94 -1.77 0.00 0.02 0.01
C -1.52 -0.95 -0.59 -0.01 -0.01 0.00
C -1.10 0.46 -0.20 0.01 -0.02 0.00
N -0.22 0.44 0.96 0.04 0.00 0.02
C 1.01 0.65 0.81 -0.02 0.00 0.01
C 1.75 1.01 -0.45 0.02 -0.01 0.02
N 1.74 -0.14 -1.41 0.01 0.02 0.02
O 1.46 0.10 -2.58 -0.01 -0.01 -0.01
O 2.03 -1.24 -0.97 -0.01 -0.01 -0.01
O 1.87 0.61 1.85 0.05 0.06 -0.08
C 1.29 0.25 3.10 1.43 3.19 0.24
H -3.37 -0.36 -1.56 0.00 0.00 0.00
H -2.00 -0.51 -2.65 0.01 0.00 -0.01
H -2.79 -1.95 -2.03 0.00 -0.01 -0.01
H -0.63 -1.54 -0.82 0.00 0.00 0.00
H -1.99 -1.42 0.28 0.01 0.00 -0.01
H -0.66 0.96 -1.07 0.00 0.01 -0.01
H -1.99 1.03 0.08 0.00 0.01 0.00
H 2.80 1.19 -0.23 -0.02 0.00 -0.01
H 1.31 1.85 -0.98 0.00 0.00 -0.01
H 2.11 0.26 3.81 0.02 0.06 0.01
H 0.53 0.98 3.38 0.04 0.08 0.02
H 0.87 -0.65 3.05 -1.55 -3.37 -0.22

C=CCC[C@@H](N)[S@](C)=O

22
positions, forces
C 2.82 1.38 -2.05 0.00 -0.02 0.02
C 1.55 1.06 -1.80 -0.01 0.03 -0.03
C 1.12 0.01 -0.83 0.01 -0.02 0.02
C 0.29 0.60 0.31 0.29 -0.12 0.17
C -0.13 -0.41 1.36 2.68 -1.48 1.40
N -0.87 0.20 2.43 0.29 -0.26 -0.05
S -1.03 -1.88 0.67 0.27 -0.07 0.26
C -2.36 -1.02 -0.17 -0.03 0.07 0.01
O -1.64 -2.50 1.88 -0.02 0.02 -0.08
H 3.63 0.87 -1.56 -0.01 0.01 -0.01
H 3.08 2.16 -2.75 0.00 0.00 -0.01
H 0.76 1.60 -2.31 0.01 0.00 0.00
H 2.00 -0.50 -0.42 -0.04 0.02 0.01
H 0.54 -0.75 -1.36 0.00 0.00 0.00
H -0.59 1.10 -0.09 -0.05 -0.04 0.02
H 0.88 1.37 0.82 -0.02 0.00 -0.01
H 1.01 -1.04 1.91 -3.44 1.88 -1.67
H -1.62 0.77 2.07 0.05 0.03 -0.05
H -1.28 -0.52 3.01 0.01 -0.01 -0.01
H -3.08 -1.79 -0.45 0.02 -0.01 0.01
H -2.84 -0.32 0.52 -0.01 0.00 0.00
H -1.99 -0.51 -1.06 0.01 0.00 0.00

C=CC[C@@H](/C=C/OC(C)=O)OC=C

27
positions, forces
C 1.53 3.55 -2.09 -0.03 -0.01 0.01
C 0.39 2.89 -1.97 0.02 0.00 0.02
C -0.07 2.24 -0.70 0.01 -0.01 -0.03
C -0.25 0.73 -0.84 -0.03 0.02 0.01
C -0.64 0.10 0.45 -0.01 -0.01 0.01
C 0.13 -0.77 1.08 -0.01 0.01 0.00
O -0.25 -1.28 2.30 -0.01 -0.01 -0.02
C 0.57 -2.22 2.86 0.15 0.01 0.07
C 0.01 -2.66 4.18 5.89 1.88 0.69
O 1.58 -2.61 2.35 -0.02 0.01 -0.03
O -1.29 0.56 -1.82 0.02 0.02 0.01
C -1.38 -0.64 -2.44 0.03 -0.05 0.02
C -0.63 -1.73 -2.27 -0.03 0.03 -0.02
H 1.83 4.00 -3.03 0.00 0.00 0.00
H 2.20 3.68 -1.25 0.01 0.00 0.00
H -0.26 2.78 -2.83 0.00 0.00 -0.01
H -1.03 2.66 -0.38 -0.02 0.01 0.01
H 0.65 2.42 0.10 0.01 0.01 0.01
H 0.67 0.29 -1.22 0.02 -0.01 -0.01
H -1.59 0.41 0.89 0.01 0.00 -0.01
H 1.08 -1.13 0.71 -0.01 0.00 0.01
H 0.63 -3.46 4.57 0.07 0.05 0.01
H -0.89 -2.95 4.08 -6.17 -1.95 -0.71
H 0.02 -1.82 4.87 0.10 0.01 -0.01
H -2.20 -0.62 -3.15 -0.02 0.00 -0.01
H 0.17 -1.80 -1.56 0.01 0.00 0.00
H -0.85 -2.59 -2.88 0.00 0.00 0.00

OB(O)CBC(F)F

14
positions, forces
O -0.47 2.43 -1.13 -0.01 -0.02 0.02
B -0.55 1.39 -0.26 0.01 0.14 -0.10
O -1.81 0.96 0.03 0.36 6.90 -5.76
C 0.74 0.69 0.37 -0.05 0.02 0.01
B 0.85 -0.70 -0.28 0.02 -0.03 -0.02
C -0.10 -1.89 0.18 -0.06 0.04 0.08
F -0.94 -1.54 1.22 0.04 0.00 -0.08
F 0.68 -2.91 0.65 0.02 -0.01 0.00
H 0.43 2.70 -1.31 0.02 0.00 -0.01
H -1.82 0.31 0.57 -0.31 -7.01 5.86
H 1.62 1.31 0.22 -0.02 0.00 0.00
H 0.52 0.59 1.44 0.00 -0.01 0.00
H 1.58 -0.94 -1.19 -0.01 0.01 0.01
H -0.74 -2.30 -0.60 0.00 -0.01 -0.01